**Enthalpies of isomers, calculated (gas phase, 298.15 K)**

**C10H13NO (±0.9 kJ/mol)**

| isomer | ΔH relative to the lowest isomer listed (kJ/mol) |
| --- | --- |
| C=CC[C@@H]1C=C[C@@H](C(N)=O)C=C1 | 6 |
| C=CC[C@@H]1C=C[C@H](C(N)=O)C=C1 | 0 |

**C4H5NO (±0.7 kJ/mol)**

| isomer | ΔH relative to the lowest isomer listed (kJ/mol) |
| --- | --- |
| C=C/C=N\C=O | 7 |
| C=C/C=N/C=O | 0 |

**C16H25F2N3S2 (±1.4 kJ/mol)**

| isomer | ΔH relative to the lowest isomer listed (kJ/mol) |
| --- | --- |
| CN[C@](Cc1cc(N(C)C)ccc1C)(NC(F)F)[C@@]1(SC)CS1 | 5 |
| CN[C@](Cc1cc(N(C)C)ccc1C)(NC(F)F)[C@]1(SC)CS1 | 0 |

**C12H13NO3 (±3 kJ/mol)**

| isomer | ΔH relative to the lowest isomer listed (kJ/mol) |
| --- | --- |
| C=CO[C@H](/C=C/C(=O)OC)c1ccncc1 | 206 |
| COc1ccc([C@H](C#N)COC(C)=O)cc1 | 91 |
| COC[C@H](Cc1ccc(C#N)cc1)C(=O)O | 64 |
| Cc1ccc([C@H]2C(=O)N[C@H]2CC(=O)O)cc1 | 0 |

**C11H15NO2 (±3 kJ/mol)**

| isomer | ΔH relative to the lowest isomer listed (kJ/mol) |
| --- | --- |
| COCN(C)/C=C/Oc1ccccc1 | 223 |
| NCc1ccccc1O[C@H]1CCOC1 | 123 |
| c1ccc(CNC2OCCCO2)cc1 | 100 |
| COCNC(=O)Cc1ccc(C)cc1 | 29 |
| COC(=O)c1cncc(C(C)(C)C)c1 | 13 |
| CC(=O)Oc1ccnc(C(C)(C)C)c1 | 0 |

**C8H11ClO (±1.9 kJ/mol)**

| isomer | ΔH relative to the lowest isomer listed (kJ/mol) |
| --- | --- |
| ClCC1=CCC[C@H]1[C@H]1CO1 | 64 |
| OCC[C@@H]1C=C[C@H](Cl)C=C1 | 0 |

**C14H12O3 (±3 kJ/mol)**

| isomer | ΔH relative to the lowest isomer listed (kJ/mol) |
| --- | --- |
| Cc1ccc(C(=O)CC(=O)c2ccco2)cc1 | 108 |
| O=C(O)Cc1cccc(/C=C/c2ccco2)c1 | 80 |
| O=C(OCc1ccccc1)c1cccc(O)c1 | 20 |
| CC(=O)Oc1cccc(O)c1-c1ccccc1 | 8 |
| COC(=O)c1ccc2cccc(C(C)=O)c2c1 | 0 |

**C9H10N6S (±3 kJ/mol)**

| isomer | ΔH relative to the lowest isomer listed (kJ/mol) |
| --- | --- |
| Cc1snnc1C[C@H](C#N)Cc1cnn[nH]1 | 125 |
| c1ncc2c(n1)[C@H](SCn1cnnc1)CN2 | 69 |
| C(=N\[C@H]1CCc2nsnc2C1)/c1ncn[nH]1 | 0 |